Computed electron affinities of radicals (gas phase, 298.15 K, ±0.02 eV):

radical	anion	electron affinity (eV)
[CH2]C(=O)C=C(O)C=O	[CH2-]C(=O)C=C(O)C=O	2.787
CC(=O)C=C([O])C=O	CC(=O)C=C([O-])C=O	3.301